Computed geometry (isolated molecules, Å, at the energy minimum):

CC(=O)N[C@@H](O)Cc1nnsn1, C5H8N4O2S

Rotational constants (GHz): 1.809, 0.450, 0.399

20
C5H8N4O2S
C 0.4056 -1.2022 2.8106
C -0.2041 -1.4258 1.4535
O -1.0931 -2.2452 1.2634
N 0.2955 -0.6787 0.4333
C -0.3444 -0.7915 -0.8603
O -1.6962 -0.4112 -0.8213
C 0.3500 0.0876 -1.8886
C 0.2306 1.5425 -1.5770
N 0.8145 2.0556 -0.4459
N 0.6041 3.3284 -0.3291
S -0.2920 3.8343 -1.6179
N -0.4187 2.3969 -2.3433
H -0.3890 -0.9654 3.5138
H 1.1474 -0.4076 2.8133
H 0.8715 -2.1303 3.1343
H 0.8019 0.1682 0.6440
H -0.2618 -1.8354 -1.1664
H -2.1201 -1.0395 -0.2237
H 1.4036 -0.1872 -1.9352
H -0.1055 -0.0935 -2.8576

C=C(/C=C/C(=O)OC)c1cccs1, C10H10O2S

Rotational constants (GHz): 1.335, 0.355, 0.301

23
C10H10O2S
C -0.1741 2.5156 -1.6975
C 0.0958 1.3758 -1.0356
C -1.0124 0.5297 -0.6008
C -0.9319 -0.5222 0.2253
C -2.1620 -1.2505 0.5943
O -3.2742 -1.0083 0.1928
O -1.8871 -2.2420 1.4596
C -3.0312 -2.9940 1.8744
C 1.4902 1.0205 -0.7243
C 2.4528 1.8441 -0.2003
C 3.7199 1.2148 -0.0784
C 3.7005 -0.0778 -0.5175
S 2.1486 -0.5354 -1.0719
H 0.6174 3.1634 -2.0442
H -1.1967 2.8071 -1.8929
H -1.9966 0.8031 -0.9648
H -0.0024 -0.8629 0.6559
H -3.5065 -3.4620 1.0163
H -2.6546 -3.7429 2.5612
H -3.7505 -2.3454 2.3676
H 2.2441 2.8597 0.1004
H 4.5995 1.6951 0.3207
H 4.5113 -0.7858 -0.5402